Computed reaction enthalpies from bond strengths (isolated molecules, 298.15 K, bond dissociation enthalpies in kcal/mol, ±0.4 kcal/mol)

CC(O)(F)C#N + N -> N#CC(O)(F)CN + [H][H]
Broken: C-H in CC(O)(F)C#N 105.3, N-H in N 107.2
Formed: C-N in N#CC(O)(F)CN 91.8, H-H in [H][H] 104.1
ΔH = 212.5 - 195.9 = 16.6 kcal/mol